Computed tautomeric equilibria (gas phase, 298.15 K, from a machine-learned potential, ±0.4 kcal/mol)

tautomer A	tautomer B	ΔH (A to B) (kcal/mol)	ΔG (A to B) (kcal/mol)
N=C(CS)c1cccs1	NC(C=S)c1cccs1	10.5	10.5
N=C(CS)c1cccs1	NC(=CS)c1cccs1	-0.8	-0.9